**Tautomeric equilibria, calculated (isolated molecules, 298.15 K, ±0.4 kcal/mol)**

| tautomer A | tautomer B | ΔH (A to B) (kcal/mol) | ΔG (A to B) (kcal/mol) | B at equilibrium (%) |
| --- | --- | --- | --- | --- |
| N#CCNC(=O)C(N)F | N#CCNC(O)C(=N)F | 18.0 | 18.4 | <1 |
| N#CCNC(=O)C(N)F | N#CCN=C(O)C(N)F | 13.0 | 14.2 | <1 |
| N#CCNC(=O)C(N)F | N#CCNC(O)=C(N)F | 27.6 | 27.7 | <1 |
| CC(=O)OCC(O)CF | C=C(O)OCC(O)CF | 26.9 | 26.9 | <1 |
| CC(=O)N(C)CO | C=C(O)N(C)CO | 24.1 | 24.4 | <1 |
| COc1c[nH]c(N)n1 | COc1c[nH]c(=N)[nH]1 | 12.1 | 12.6 | <1 |
| COc1c[nH]c(N)n1 | COc1cnc(N)[nH]1 | 2.5 | 2.9 | <1 |
| O=[N+]([O-])C1CCCC1F | [O-][N+](O)=C1CCCC1F | 10.8 | 10.7 | <1 |
| CC(=O)NCSCS | C=C(O)NCSCS | 27.0 | 27.4 | <1 |
| CC(=O)NCSCS | CC(O)=NCSCS | 14.3 | 14.0 | <1 |
| CC(C)(C)CSCC=O | CC(C)(C)CSC=CO | 4.9 | 5.3 | <1 |
| O=[N+]([O-])COS(=O)(=O)O | O=S(=O)(O)OC=[N+]([O-])O | 12.7 | 12.5 | <1 |